**Computed bonds broken and formed (gas phase, 298.15 K, bond dissociation enthalpies in kcal/mol, ±0.5 kcal/mol)**

C=COC(C=C)C1CC1 + OO → OC1CC1 + C=COC(O)C=C; broken C-C in C=COC(C=C)C1CC1 82.5, O-O in OO 50.1; formed C-O in OC1CC1 102.7, C-O in C=COC(O)C=C 84.3; ΔH 132.6 - 187.0 = -54.4 kcal/mol

C=COC(C=C)CCl + C → C=COC(C=CC)CCl + [H][H]; broken C-H in C=COC(C=C)CCl 111.9, C-H in C 104.7; formed C-C in C=COC(C=CC)CCl 102.8, H-H in [H][H] 104.1; ΔH 216.6 - 206.9 = 9.7 kcal/mol

C=COC(C=C)CF + C → C=COC(C)CF + C=C; broken C-C in C=COC(C=C)CF 96.9, C-H in C 104.7; formed C-C in C=COC(C)CF 87.2, C-H in C=C 110.5; ΔH 201.6 - 197.7 = 3.9 kcal/mol